## Electron affinities of radicals (computed, isolated molecules, 298.15 K, from a machine-learned potential, ±0.5 kcal/mol)

radical: anion; electron affinity (kcal/mol)
[CH2]C(=O)ON1CCOC(Br)C1: [CH2-]C(=O)ON1CCOC(Br)C1; 47.8